Conformers (computed, isolated molecules, atoms numbered as in the SMILES, hydrogens last, from a machine-learned potential, ±0.4 kJ/mol):

O=C(NC(F)F)[C@@H]1CO[C@H]2CCCC[C@@H]21:

conformer  shape                                                                                                                              relative energy (kJ/mol)
1          O1-C2-N3-C4 7°; C2-N3-C4-F5 -139°; O1-C2-C7-C8 31°; O9 on C10 equatorial; C7 on C15 equatorial                                     0.0
2          O1-C2-N3-C4 4°; C2-N3-C4-F5 -125°; O1-C2-C7-C8 34°; O9 on C10 equatorial; C7 on C15 equatorial                                     0.0
3          O1-C2-N3-C4 -6°; C2-N3-C4-F5 -110°; O1-C2-C7-C8 -158°; O9 on C10 equatorial; C7 on C15 equatorial; hydrogen bond N3-H···O9 2.24 Å  2.4
4          O1-C2-N3-C4 -169°; C2-N3-C4-F5 55°; O1-C2-C7-C8 36°; O9 on C10 equatorial; C7 on C15 equatorial                                    13.3

O=C(NC(F)F)[C@@H]1CO[C@H]2CCCC[C@H]21:

conformer  shape                                                                                        relative energy (kJ/mol)
1          O1-C2-N3-C4 4°; C2-N3-C4-F5 -130°; O1-C2-C7-C8 28°; O9 on C10 axial; C7 on C15 equatorial    0.0
2          O1-C2-N3-C4 3°; C2-N3-C4-F5 116°; O1-C2-C7-C8 39°; O9 on C10 equatorial; C7 on C15 axial     5.9
3          O1-C2-N3-C4 -6°; C2-N3-C4-F5 130°; O1-C2-C7-C8 -139°; O9 on C10 equatorial; C7 on C15 axial  6.0
4          O1-C2-N3-C4 -1°; C2-N3-C4-F5 -126°; O1-C2-C7-C8 -143°; hydrogen bond N3-H···O9 2.03 Å        7.2

O=C(Nc1cccc(Cl)c1)c1cnccc1B(O)O:

conformer  shape                                                                                                                              relative energy (kJ/mol)
1          O1-C2-N3-C4 -3°; C2-N3-C4-C5 -8°; O1-C2-C11-C12 138°; C15-C16-B17-O18 -158°; C16-B17-O18-H28 -2°; hydrogen bond O18-H···O1 1.72 Å  0.0
2          O1-C2-N3-C4 1°; C2-N3-C4-C5 -175°; O1-C2-C11-C12 -170°; C15-C16-B17-O18 77°; C16-B17-O18-H28 -178°                                 27.1
3          O1-C2-N3-C4 1°; C2-N3-C4-C5 11°; O1-C2-C11-C12 -167°; C15-C16-B17-O18 75°; C16-B17-O18-H28 -178°                                   27.8
4          O1-C2-N3-C4 13°; C2-N3-C4-C5 -8°; O1-C2-C11-C12 57°; C15-C16-B17-O18 -158°; C16-B17-O18-H28 178°                                   37.8
5          O1-C2-N3-C4 159°; C2-N3-C4-C5 145°; O1-C2-C11-C12 131°; C15-C16-B17-O18 125°; C16-B17-O18-H28 177°                                 40.5

O[C@@H](c1ccccc1)c1nnno1:

conformer  shape                                                                                  relative energy (kJ/mol)
1          H14-O1-C2-C3 -141°; O1-C2-C3-C4 38°; O1-C2-C9-N10 6°; hydrogen bond O1-H···N10 2.19 Å  0.0
2          H14-O1-C2-C3 -78°; O1-C2-C3-C4 75°; O1-C2-C9-N10 -27°                                  0.9
3          H14-O1-C2-C3 173°; O1-C2-C3-C4 25°; O1-C2-C9-N10 113°                                  4.3
4          H14-O1-C2-C3 41°; O1-C2-C3-C4 55°; O1-C2-C9-N10 -33°                                   7.0

C#Cc1nc2c(C(N)(C#C)C#C)nccc2s1:

conformer  shape                                                               relative energy (kJ/mol)
1          C5-C6-C7-N8 -53°; C6-C7-N8-H19 70°; hydrogen bond N8-H···N4 2.23 Å  0.0
2          C5-C6-C7-N8 180°; C6-C7-N8-H19 56°                                  2.2
3          C5-C6-C7-N8 169°; C6-C7-N8-H19 164°                                 3.3
4          C5-C6-C7-N8 53°; C6-C7-N8-H19 -56°; hydrogen bond N8-H···N4 2.25 Å  5.2

C=C(C)C(CCOC)(OC)OC:

conformer  shape                                                                                       relative energy (kJ/mol)
1          C1-C2-C4-C5 -122°; C2-C4-C5-C6 62°; C4-C5-C6-O7 180°; C5-C6-O7-C8 -180°; C2-C4-O9-C10 -58°  0.0
2          C1-C2-C4-C5 120°; C2-C4-C5-C6 -62°; C4-C5-C6-O7 -174°; C5-C6-O7-C8 -75°; C2-C4-O9-C10 179°  4.8
3          C1-C2-C4-C5 -78°; C2-C4-C5-C6 -51°; C4-C5-C6-O7 -69°; C5-C6-O7-C8 179°; C2-C4-O9-C10 174°   7.1
4          C1-C2-C4-C5 119°; C2-C4-C5-C6 -60°; C4-C5-C6-O7 86°; C5-C6-O7-C8 80°; C2-C4-O9-C10 60°      9.5
5          C1-C2-C4-C5 97°; C2-C4-C5-C6 -59°; C4-C5-C6-O7 -170°; C5-C6-O7-C8 -74°; C2-C4-O9-C10 -175°  12.6